Heats of reaction, computed (isolated molecules, 298.15 K, machine-learned potential, ±3 kJ/mol)

| reaction | type | reaction enthalpy (kJ/mol) | Gibbs energy of reaction (kJ/mol) |
| --- | --- | --- | --- |
| CC(=O)C1=CCCC1 + hydrogen chloride (Cl) → CC(=O)C1CCCC1Cl | addition of hydrogen chloride to the C=C bond | -45.4 | 0.5 |
| CC(=O)C1=CCCC1 + hydrogen cyanide (C#N) → CC(O)(C#N)C1=CCCC1 | addition of hydrogen cyanide to the carbonyl group | -34.5 | 14.2 |
| COc1ccc(CC(=O)CO)cc1 + methane (C) → ethanol (CCO) + COc1ccc(CC=O)cc1 | exchange of groups with methane | 46.7 | 35.1 |
| COc1ccc(CC(=O)CO)cc1 + hydrogen cyanide (C#N) → COc1ccc(CC(O)(C#N)CO)cc1 | addition of hydrogen cyanide to the carbonyl group | -51.3 | -2.0 |